Computed bond strengths (gas phase, 298.15 K, some bonds left out, ±1.8 kJ/mol)

**CSc1nc[nH]n1**

bond	radicals formed	bond dissociation enthalpy (kJ/mol)
C-H	CSc1n[c][nH]n1 + [H]	494.7
N-H	CSC1=N[N]C=N1 + [H]	404.9
C-H	[CH2]Sc1nc[nH]n1 + [H]	398.6
C-S	C[S] + [c]1nc[nH]n1	389.1
C-S	[CH3] + [S]c1nc[nH]n1	300.9

**CC=CCC(=O)O**

bond	radicals formed	bond dissociation enthalpy (kJ/mol)
C-H	CC=[C]CC(=O)O + [H]	460.3
O-H	CC=CCC([O])=O + [H]	458.1
C-O	CC=CC[C]=O + [OH]	456.2
C-H	C[C]=CCC(=O)O + [H]	453.3
C-C	[CH3] + [CH]=CCC(=O)O	426.6
C-C	[CH]=CC + [CH2]C(=O)O	405.7
C-H	[CH2]C=CCC(=O)O + [H]	366.4
C-H	CC=C[CH]C(=O)O + [H]	337.3
C-C	[CH2]C=CC + O=[C]O	325.2

**COC(=O)C(C)CN**

bond	radicals formed	bond dissociation enthalpy (kJ/mol)
C-H	[CH2]C(CN)C(=O)OC + [H]	426.8
N-H	COC(=O)C(C)C[NH] + [H]	421.2
C-O	C[O] + CC([C]=O)CN	421.0
C-H	[CH2]OC(=O)C(C)CN + [H]	415.8
C-C	CO[C]=O + C[CH]CN	392.4
C-H	COC(=O)[C](C)CN + [H]	387.5
C-H	COC(=O)C(C)[CH]N + [H]	386.1
C-O	[CH3] + CC(CN)C([O])=O	368.6
C-N	[CH2]C(C)C(=O)OC + [NH2]	365.6
C-C	COC(=O)[CH]CN + [CH3]	352.9
C-C	C[CH]C(=O)OC + [CH2]N	318.6

**NC(=S)NCl**

bond	radicals formed	bond dissociation enthalpy (kJ/mol)
N-H	[NH]C(=S)NCl + [H]	419.2
C-N	N[C]=S + [NH]Cl	330.1
Cl-N	[NH]C(N)=S + [Cl]	215.1